**Calculated bond dissociation enthalpy by substituent (isolated molecules, 298.15 K, ±0.5 kcal/mol)**

substituent: molecule; product; bond dissociation enthalpy (kcal/mol)
- fluoro: CN(C)c1cccnc1F; CN(C)c1[c]ccnc1F + [H]; 110.3
- methyl: Cc1ncccc1N(C)C; Cc1ncc[c]c1N(C)C + [H]; 111.3
- aminomethyl: CN(C)c1cccnc1CN; CN(C)c1[c]ccnc1CN + [H]; 111.4
- methylthio: CSc1ncccc1N(C)C; CSc1ncc[c]c1N(C)C + [H]; 111.8
- trifluoromethyl: CN(C)c1cccnc1C(F)(F)F; CN(C)c1[c]ccnc1C(F)(F)F + [H]; 111.9

- formyl: O=CCNCCl; O=C[CH]NCCl + [H]; 78.1
- vinyl: C=CCNCCl; C=C[CH]NCCl + [H]; 80.0
- carboxy: O=C(O)CNCCl; O=C(O)[CH]NCCl + [H]; 82.6
- hydroxymethyl: OCCNCCl; OC[CH]NCCl + [H]; 93.1
- isopropyl: CC(C)CNCCl; CC(C)[CH]NCCl + [H]; 94.1

- benzyl: Cc1ccc2cccc(Cc3ccccc3)c2c1; Cc1c[c]c2cccc(Cc3ccccc3)c2c1 + [H]; 112.8
- methylthio: CSc1cccc2ccc(C)cc12; CSc1cccc2[c]cc(C)cc12 + [H]; 112.9
- carboxy: Cc1ccc2cccc(C(=O)O)c2c1; Cc1c[c]c2cccc(C(=O)O)c2c1 + [H]; 113.0
- hydroxy: Cc1ccc2cccc(O)c2c1; Cc1c[c]c2cccc(O)c2c1 + [H]; 113.0
- acetoxy: CC(=O)Oc1cccc2ccc(C)cc12; CC(=O)Oc1cccc2[c]cc(C)cc12 + [H]; 113.1